Computed bond dissociation enthalpies (gas phase, 298.15 K, ±0.6 kcal/mol)

CC(CS(N)(=O)=O)c1coc2c1CCC2:

bond: radicals formed | bond dissociation enthalpy (kcal/mol)
- C-H: CC(CS(N)(=O)=O)c1[c]oc2c1CCC2 + [H] | 119.6
- C-C: C[CH]CS(N)(=O)=O + [c]1coc2c1CCC2 | 108.0
- N-H: CC(CS([NH])(=O)=O)c1coc2c1CCC2 + [H] | 106.6
- C-H: [CH2]C(CS(N)(=O)=O)c1coc2c1CCC2 + [H] | 102.3
- C-H: CC([CH]S(N)(=O)=O)c1coc2c1CCC2 + [H] | 100.4
- C-H: CC(CS(N)(=O)=O)c1coc2c1C[CH]C2 + [H] | 98.7
- C-H: CC(CS(N)(=O)=O)c1coc2c1[CH]CC2 + [H] | 88.9
- C-H: C[C](CS(N)(=O)=O)c1coc2c1CCC2 + [H] | 86.4
- C-H: CC(CS(N)(=O)=O)c1coc2c1CC[CH]2 + [H] | 84.1
- C-C: C[CH]c1coc2c1CCC2 + [CH2]S(N)(=O)=O | 81.5
- N-S: CC(C[S](=O)=O)c1coc2c1CCC2 + [NH2] | 77.5
- C-C: [CH3] + NS(=O)(=O)C[CH]c1coc2c1CCC2 | 76.9
- C-S: [CH2]C(C)c1coc2c1CCC2 + N[S](=O)=O | 76.8

FC(F)(F)c1nc(Cc2ccccc2)c[nH]1:

- C-H: FC(F)(F)c1nc(Cc2ccccc2)[c][nH]1 + [H] | 121.0
- C-F: [F] + F[C](F)c1nc(Cc2ccccc2)c[nH]1 | 119.0
- C-H: FC(F)(F)c1nc(Cc2c[c]ccc2)c[nH]1 + [H] | 112.4
- C-H: FC(F)(F)c1nc(Cc2[c]cccc2)c[nH]1 + [H] | 112.4
- C-H: FC(F)(F)c1nc(Cc2cc[c]cc2)c[nH]1 + [H] | 112.1
- C-C: F[C](F)F + [c]1nc(Cc2ccccc2)c[nH]1 | 111.4
- C-C: FC(F)(F)c1n[c]c[nH]1 + [CH2]c1ccccc1 | 97.6
- N-H: FC(F)(F)C1=NC(Cc2ccccc2)=C[N]1 + [H] | 95.4
- C-C: [CH2]c1c[nH]c(C(F)(F)F)n1 + [c]1ccccc1 | 92.4
- C-H: FC(F)(F)c1nc([CH]c2ccccc2)c[nH]1 + [H] | 81.4

C#CCC#CCS(C)(=O)=O:

- C-H: [C]#CCC#CCS(C)(=O)=O + [H] | 133.8
- C-C: [C]#CCC#C + [CH2]S(C)(=O)=O | 126.6
- C-C: C#C[CH2] + [C]#CCS(C)(=O)=O | 112.3
- C-C: [C]#C + [CH2]C#CCS(C)(=O)=O | 111.1
- C-H: C#CCC#CCS([CH2])(=O)=O + [H] | 104.8
- C-H: C#CCC#C[CH]S(C)(=O)=O + [H] | 91.1
- C-H: C#C[CH]C#CCS(C)(=O)=O + [H] | 80.9
- C-S: C#CCC#CC[S](=O)=O + [CH3] | 73.2
- C-S: C#CCC#C[CH2] + C[S](=O)=O | 59.5

CC(=O)OC(CC#N)CN(C)C:

- C-C: [CH2]C(CN(C)C)OC(C)=O + [C]#N | 122.0
- C-H: CC(=O)O[C](CC#N)CN(C)C + [H] | 99.7
- C-H: [CH2]C(=O)OC(CC#N)CN(C)C + [H] | 98.6
- C-O: C[C]=O + CN(C)CC([O])CC#N | 96.9
- C-C: [CH3] + CN(C)CC(CC#N)O[C]=O | 95.7
- C-H: CC(=O)OC([CH]C#N)CN(C)C + [H] | 95.4
- C-H: [CH2]N(C)CC(CC#N)OC(C)=O + [H] | 92.8
- C-H: CC(=O)OC([CH]N(C)C)CC#N + [H] | 91.6
- C-O: CC([O])=O + CN(C)C[CH]CC#N | 90.2
- C-C: CC(=O)O[CH]CN(C)C + [CH2]C#N | 83.7
- C-C: CC(=O)O[CH]CC#N + [CH2]N(C)C | 83.6
- C-N: [CH2]C(CC#N)OC(C)=O + C[N]C | 81.7
- C-N: C[N]CC(CC#N)OC(C)=O + [CH3] | 77.8

CC(=O)NCNC(=O)OCO:

- N-H: CC(=O)NC[N]C(=O)OCO + [H] | 112.4
- N-H: CC(=O)[N]CNC(=O)OCO + [H] | 110.2
- O-H: CC(=O)NCNC(=O)OC[O] + [H] | 107.3
- C-N: CC(=O)NC[NH] + O=[C]OCO | 105.8
- C-O: [CH2]OC(=O)NCNC(C)=O + [OH] | 101.2
- C-O: CC(=O)NCN[C]=O + [O]CO | 99.9
- C-N: C[C]=O + [NH]CNC(=O)OCO | 98.9
- C-H: CC(=O)N[CH]NC(=O)OCO + [H] | 98.8
- C-H: [CH2]C(=O)NCNC(=O)OCO + [H] | 98.4
- C-H: CC(=O)NCNC(=O)O[CH]O + [H] | 98.0
- C-N: [CH2]NC(C)=O + [NH]C(=O)OCO | 95.1
- C-O: CC(=O)NCNC([O])=O + [CH2]O | 94.4
- C-N: CC([NH])=O + [CH2]NC(=O)OCO | 93.7
- C-C: [CH3] + O=[C]NCNC(=O)OCO | 89.7

c1ccc(-c2nc(C3CC3)c[nH]2)cc1:

- C-C: [c]1ccccc1 + [c]1nc(C2CC2)c[nH]1 | 124.7
- C-H: [c]1[nH]c(-c2ccccc2)nc1C1CC1 + [H] | 120.4
- C-C: [c]1c[nH]c(-c2ccccc2)n1 + [CH]1CC1 | 119.5
- C-H: [c]1ccc(-c2nc(C3CC3)c[nH]2)cc1 + [H] | 113.0
- C-H: [c]1cccc(-c2nc(C3CC3)c[nH]2)c1 + [H] | 112.6
- C-H: [c]1ccccc1-c1nc(C2CC2)c[nH]1 + [H] | 111.3
- C-H: [CH]1CC1c1c[nH]c(-c2ccccc2)n1 + [H] | 110.0
- C-H: c1ccc(-c2nc([C]3CC3)c[nH]2)cc1 + [H] | 100.9
- N-H: C1=C(C2CC2)N=C(c2ccccc2)[N]1 + [H] | 84.8

CC[Si](CCl)(c1cnnnc1S)C(O)CO:

- C-H: CC[Si](CCl)(c1[c]nnnc1S)C(O)CO + [H] | 107.8
- O-H: CC[Si](CCl)(c1cnnnc1S)C(O)C[O] + [H] | 106.4
- C-Si: CC[Si](CCl)C(O)CO + Sc1[c]cnnn1 | 103.1
- C-H: [CH2]C[Si](CCl)(c1cnnnc1S)C(O)CO + [H] | 98.9
- O-H: CC[Si](CCl)(c1cnnnc1S)C([O])CO + [H] | 97.8
- C-H: C[CH][Si](CCl)(c1cnnnc1S)C(O)CO + [H] | 96.0
- C-H: CC[Si](CCl)(c1cnnnc1S)C(O)[CH]O + [H] | 95.9
- C-H: CC[Si]([CH]Cl)(c1cnnnc1S)C(O)CO + [H] | 94.2
- C-O: [CH2]C(O)[Si](CC)(CCl)c1cnnnc1S + [OH] | 93.4
- S-H: CC[Si](CCl)(c1cnnnc1[S])C(O)CO + [H] | 89.3
- C-Si: [CH2]C + OCC(O)[Si](CCl)c1cnnnc1S | 88.3
- C-H: CC[Si](CCl)([C](O)CO)c1cnnnc1S + [H] | 88.0
- C-O: CC[Si]([CH]CO)(CCl)c1cnnnc1S + [OH] | 87.9
- C-Si: CC[Si](c1cnnnc1S)C(O)CO + [CH2]Cl | 87.0
- C-C: [CH3] + [CH2][Si](CCl)(c1cnnnc1S)C(O)CO | 86.9
- C-S: CC[Si](CCl)(c1[c]nnnc1)C(O)CO + [SH] | 84.8
- C-Cl: [CH2][Si](CC)(c1cnnnc1S)C(O)CO + [Cl] | 80.7
- C-Si: CC[Si](CCl)c1cnnnc1S + O[CH]CO | 80.7
- C-C: CC[Si]([CH]O)(CCl)c1cnnnc1S + [CH2]O | 77.5

ONc1ccsn1:

- C-H: ONc1[c]csn1 + [H] | 117.3
- C-H: ONc1c[c]sn1 + [H] | 116.9
- C-N: [NH]O + [c]1ccsn1 | 85.2
- N-H: O[N]c1ccsn1 + [H] | 76.2
- O-H: [O]Nc1ccsn1 + [H] | 73.0
- N-O: [OH] + [NH]c1ccsn1 | 51.1